Computed enthalpies of homolysis of CSCNC(=O)C(N)C(C)=O (isolated molecules, 298.15 K, some bonds left out, ±0.02 eV)

bond	radicals formed	enthalpy of homolysis (eV)
N-H	CSC[N]C(=O)C(N)C(C)=O + hydrogen atom ([H])	4.810
N-H	CSCNC(=O)C([NH])C(C)=O + hydrogen atom ([H])	4.446
C-N	CSC[NH] + CC(=O)C(N)[C]=O	4.438
C-H	[CH2]C(=O)C(N)C(=O)NCSC + hydrogen atom ([H])	4.149
C-H	[CH2]SCNC(=O)C(N)C(C)=O + hydrogen atom ([H])	4.099
C-N	[CH2]SC + CC(=O)C(N)C([NH])=O	4.005
C-H	CS[CH]NC(=O)C(N)C(C)=O + hydrogen atom ([H])	3.947
C-C	CSCNC(=O)C(N)[C]=O + methyl radical ([CH3])	3.850
C-N	CSCNC(=O)[CH]C(C)=O + amino radical ([NH2])	3.474
C-H	CSCNC(=O)[C](N)C(C)=O + hydrogen atom ([H])	3.414
C-S	methyl radical ([CH3]) + CC(=O)C(N)C(=O)NC[S]	3.263
C-C	CSCNC(=O)[CH]N + acetyl radical (C[C]=O)	2.965
C-S	C[S] + [CH2]NC(=O)C(N)C(C)=O	2.896